## Reaction enthalpies from bond strengths, computed (isolated molecules, 298.15 K, bond dissociation enthalpies in kcal/mol, ±0.6 kcal/mol)

N#Cc1cncc(-c2ccccc2)c1 + F → Fc1cncc(-c2ccccc2)c1 + C#N: ΔH 17.5 kcal/mol
  broken: C-C in N#Cc1cncc(-c2ccccc2)c1 132.8, F-H in F 136.3
  formed: C-F in Fc1cncc(-c2ccccc2)c1 125.3, C-H in C#N 126.3

O=[N+]([O-])C1CCCC([N+](=O)[O-])C1 + Cl → O=[N+]([O-])C1CCC(Cl)C([N+](=O)[O-])C1 + [H][H]: ΔH 15.8 kcal/mol
  broken: C-H in O=[N+]([O-])C1CCCC([N+](=O)[O-])C1 100.5, Cl-H in Cl 103.0
  formed: C-Cl in O=[N+]([O-])C1CCC(Cl)C([N+](=O)[O-])C1 83.6, H-H in [H][H] 104.1

Oc1c[nH]c2cc(Cl)ccc12 + S → Oc1c[nH]c2cc(S)ccc12 + Cl: ΔH -2.7 kcal/mol
  broken: C-Cl in Oc1c[nH]c2cc(Cl)ccc12 97.2, S-H in S 90.9
  formed: C-S in Oc1c[nH]c2cc(S)ccc12 87.8, Cl-H in Cl 103.0